Tautomeric equilibria (calculated, isolated molecules, 298.15 K, ±0.04 eV)

tautomer A: tautomer B; ΔH (A to B) (eV); ΔG (A to B) (eV)
- CCC(C)(C)CC(C#Cc1cncnn1)COc1nnoc1O: CCC(C)(C)CC(C#Cc1cncnn1)COc1n[nH]oc1=O; 0.055; 0.033